## Conformers of CSCS[C@H]1CC[C@H]([C@H](O)c2ccnnn2)OC1, computed (gas phase, atoms numbered as in the SMILES, hydrogens last, machine-learned potential, ±0.1 kcal/mol)

conformer: shape | relative energy (kcal/mol)
1: C1-S2-C3-S4 64°; S2-C3-S4-C5 89°; C3-S4-C5-C6 -51°; C7-C8-C9-O10 -172°; C8-C9-O10-H31 42°; S4 on C5 equatorial; C9 on C8 equatorial; hydrogen bond O10-H···O17 2.07 Å | 0.00
2: C1-S2-C3-S4 -108°; S2-C3-S4-C5 60°; C3-S4-C5-C6 75°; C7-C8-C9-O10 -172°; C8-C9-O10-H31 41°; S4 on C5 equatorial; C9 on C8 equatorial; hydrogen bond O10-H···O17 2.07 Å | 0.67
3: C1-S2-C3-S4 63°; S2-C3-S4-C5 58°; C3-S4-C5-C6 58°; C7-C8-C9-O10 -173°; C8-C9-O10-H31 37°; hydrogen bond O10-H···O17 2.08 Å | 3.27
4: C1-S2-C3-S4 -65°; S2-C3-S4-C5 -66°; C3-S4-C5-C6 166°; C7-C8-C9-O10 -67°; C8-C9-O10-H31 -37°; hydrogen bond O10-H···O17 2.11 Å | 3.43
5: C1-S2-C3-S4 -63°; S2-C3-S4-C5 -56°; C3-S4-C5-C6 -177°; C7-C8-C9-O10 68°; C8-C9-O10-H31 -112°; hydrogen bond O10-H···N16 2.00 Å | 4.01